Computed bond strengths (isolated molecules, 298.15 K, ±0.02 eV)

**C=CCC(=O)N=Cc1ccncc1**

{"bond": "C-C", "radicals_formed": "vinyl radical, [CH]=C + [CH2]C(=O)N=Cc1ccncc1", "bond_dissociation_enthalpy_ev": 4.113}
{"bond": "C-C", "radicals_formed": "allyl radical, [CH2]C=C + O=[C]N=Cc1ccncc1", "bond_dissociation_enthalpy_ev": 2.184}
{"bond": "C-N", "radicals_formed": "C=CC[C]=O + [N]=Cc1ccncc1", "bond_dissociation_enthalpy_ev": 3.401}
{"bond": "C-C", "radicals_formed": "[CH]=NC(=O)CC=C + [c]1ccncc1", "bond_dissociation_enthalpy_ev": 4.606}
{"bond": "C-H", "radicals_formed": "[CH]=CCC(=O)N=Cc1ccncc1 + hydrogen atom, [H]", "bond_dissociation_enthalpy_ev": 4.822}
{"bond": "C-H", "radicals_formed": "C=[C]CC(=O)N=Cc1ccncc1 + hydrogen atom, [H]", "bond_dissociation_enthalpy_ev": 4.743}
{"bond": "C-H", "radicals_formed": "C=C[CH]C(=O)N=Cc1ccncc1 + hydrogen atom, [H]", "bond_dissociation_enthalpy_ev": 3.492}
{"bond": "C-H", "radicals_formed": "C=CCC(=O)N=[C]c1ccncc1 + hydrogen atom, [H]", "bond_dissociation_enthalpy_ev": 4.331}
{"bond": "C-H", "radicals_formed": "C=CCC(=O)N=Cc1[c]cncc1 + hydrogen atom, [H]", "bond_dissociation_enthalpy_ev": 4.948}
{"bond": "C-H", "radicals_formed": "C=CCC(=O)N=Cc1c[c]ncc1 + hydrogen atom, [H]", "bond_dissociation_enthalpy_ev": 4.680}

**C=CCC=NC(C)=O**

{"bond": "C-C", "radicals_formed": "vinyl radical, [CH]=C + [CH2]C=NC(C)=O", "bond_dissociation_enthalpy_ev": 3.840}
{"bond": "C-C", "radicals_formed": "allyl radical, [CH2]C=C + [CH]=NC(C)=O", "bond_dissociation_enthalpy_ev": 3.332}
{"bond": "C-N", "radicals_formed": "C=CCC=[N] + acetyl radical, C[C]=O", "bond_dissociation_enthalpy_ev": 3.301}
{"bond": "C-C", "radicals_formed": "C=CCC=N[C]=O + methyl radical, [CH3]", "bond_dissociation_enthalpy_ev": 3.141}
{"bond": "C-H", "radicals_formed": "[CH]=CCC=NC(C)=O + hydrogen atom, [H]", "bond_dissociation_enthalpy_ev": 4.821}
{"bond": "C-H", "radicals_formed": "C=[C]CC=NC(C)=O + hydrogen atom, [H]", "bond_dissociation_enthalpy_ev": 4.712}
{"bond": "C-H", "radicals_formed": "C=C[CH]C=NC(C)=O + hydrogen atom, [H]", "bond_dissociation_enthalpy_ev": 3.364}
{"bond": "C-H", "radicals_formed": "C=CC[C]=NC(C)=O + hydrogen atom, [H]", "bond_dissociation_enthalpy_ev": 4.233}
{"bond": "C-H", "radicals_formed": "[CH2]C(=O)N=CCC=C + hydrogen atom, [H]", "bond_dissociation_enthalpy_ev": 4.201}

**C=CCCC(=O)N=C**

{"bond": "C-C", "radicals_formed": "vinyl radical, [CH]=C + [CH2]CC(=O)N=C", "bond_dissociation_enthalpy_ev": 4.353}
{"bond": "C-C", "radicals_formed": "allyl radical, [CH2]C=C + [CH2]C(=O)N=C", "bond_dissociation_enthalpy_ev": 3.041}
{"bond": "C-C", "radicals_formed": "[CH2]CC=C + C=N[C]=O", "bond_dissociation_enthalpy_ev": 3.074}
{"bond": "C-N", "radicals_formed": "C=CCC[C]=O + C=[N]", "bond_dissociation_enthalpy_ev": 3.207}
{"bond": "C-H", "radicals_formed": "[CH]=CCCC(=O)N=C + hydrogen atom, [H]", "bond_dissociation_enthalpy_ev": 4.827}
{"bond": "C-H", "radicals_formed": "C=[C]CCC(=O)N=C + hydrogen atom, [H]", "bond_dissociation_enthalpy_ev": 4.702}
{"bond": "C-H", "radicals_formed": "C=C[CH]CC(=O)N=C + hydrogen atom, [H]", "bond_dissociation_enthalpy_ev": 3.715}
{"bond": "C-H", "radicals_formed": "C=CC[CH]C(=O)N=C + hydrogen atom, [H]", "bond_dissociation_enthalpy_ev": 4.031}
{"bond": "C-H", "radicals_formed": "[CH]=NC(=O)CCC=C + hydrogen atom, [H]", "bond_dissociation_enthalpy_ev": 4.252}

**C=CCCC(=O)N=CCCO**

{"bond": "C-C", "radicals_formed": "vinyl radical, [CH]=C + [CH2]CC(=O)N=CCCO", "bond_dissociation_enthalpy_ev": 4.400}
{"bond": "C-C", "radicals_formed": "allyl radical, [CH2]C=C + [CH2]C(=O)N=CCCO", "bond_dissociation_enthalpy_ev": 3.052}
{"bond": "C-C", "radicals_formed": "[CH2]CC=C + O=[C]N=CCCO", "bond_dissociation_enthalpy_ev": 3.305}
{"bond": "C-N", "radicals_formed": "C=CCC[C]=O + [N]=CCCO", "bond_dissociation_enthalpy_ev": 3.375}
{"bond": "C-C", "radicals_formed": "[CH]=NC(=O)CCC=C + [CH2]CO", "bond_dissociation_enthalpy_ev": 4.113}
{"bond": "C-C", "radicals_formed": "[CH2]C=NC(=O)CCC=C + [CH2]O", "bond_dissociation_enthalpy_ev": 3.377}
{"bond": "C-O", "radicals_formed": "[CH2]CC=NC(=O)CCC=C + hydroxyl radical, [OH]", "bond_dissociation_enthalpy_ev": 4.182}
{"bond": "C-H", "radicals_formed": "[CH]=CCCC(=O)N=CCCO + hydrogen atom, [H]", "bond_dissociation_enthalpy_ev": 4.817}
{"bond": "C-H", "radicals_formed": "C=[C]CCC(=O)N=CCCO + hydrogen atom, [H]", "bond_dissociation_enthalpy_ev": 4.674}
{"bond": "C-H", "radicals_formed": "C=C[CH]CC(=O)N=CCCO + hydrogen atom, [H]", "bond_dissociation_enthalpy_ev": 3.711}
{"bond": "C-H", "radicals_formed": "C=CC[CH]C(=O)N=CCCO + hydrogen atom, [H]", "bond_dissociation_enthalpy_ev": 4.022}
{"bond": "C-H", "radicals_formed": "C=CCCC(=O)N=[C]CCO + hydrogen atom, [H]", "bond_dissociation_enthalpy_ev": 4.276}
{"bond": "C-H", "radicals_formed": "C=CCCC(=O)N=C[CH]CO + hydrogen atom, [H]", "bond_dissociation_enthalpy_ev": 3.860}
{"bond": "C-H", "radicals_formed": "C=CCCC(=O)N=CC[CH]O + hydrogen atom, [H]", "bond_dissociation_enthalpy_ev": 4.011}
{"bond": "O-H", "radicals_formed": "C=CCCC(=O)N=CCC[O] + hydrogen atom, [H]", "bond_dissociation_enthalpy_ev": 4.662}